Calculated effects of one substituent (gas phase, 298.15 K, from a machine-learned potential, ±0.02 eV):

**Bond dissociation enthalpy**

substituent,molecule,product,bond dissociation enthalpy (eV)
tert-butyl,COCNC(=O)OCC(C)(C)C,COCNC([O])=O + [CH2]C(C)(C)C,3.876
aminomethyl,COCNC(=O)OCCN,COCNC([O])=O + [CH2]CN,3.926
methylsulfonyl,COCNC(=O)OCS(C)(=O)=O,COCNC([O])=O + [CH2]S(C)(=O)=O,3.838
nitro,COCNC(=O)OC[N+](=O)[O-],COCNC([O])=O + [CH2][N+](=O)[O-],3.868
methoxycarbonyl,COCNC(=O)OCC(=O)OC,COCNC([O])=O + [CH2]C(=O)OC,3.623
ethyl,CCCOC(=O)NCOC,[CH2]CC + COCNC([O])=O,3.907
benzyl,COCNC(=O)OCCc1ccccc1,COCNC([O])=O + [CH2]Cc1ccccc1,3.944
carboxy,COCNC(=O)OCC(=O)O,COCNC([O])=O + [CH2]C(=O)O,3.646
isopropyl,COCNC(=O)OCC(C)C,COCNC([O])=O + [CH2]C(C)C,3.928
acetoxy,COCNC(=O)OCOC(C)=O,COCNC([O])=O + [CH2]OC(C)=O,3.949
phenyl,COCNC(=O)OCc1ccccc1,COCNC([O])=O + [CH2]c1ccccc1,3.354
bromo,COCNC(=O)OCBr,COCNC([O])=O + [CH2]Br,3.808
mercapto,COCNC(=O)OCS,COCNC([O])=O + [CH2]S,3.635
fluoro,COCNC(=O)OCF,COCNC([O])=O + [CH2]F,4.116
trifluoromethyl,COCNC(=O)OCC(F)(F)F,COCNC([O])=O + [CH2]C(F)(F)F,3.824
dimethylamino,COCNC(=O)OCN(C)C,COCNC([O])=O + [CH2]N(C)C,3.707
H,COCNC(=O)OC,COCNC([O])=O + [CH3],3.809
methoxy,COCNC(=O)OCOC,COCNC([O])=O + [CH2]OC,3.934
ethynyl,C#CCOC(=O)NCOC,C#C[CH2] + COCNC([O])=O,3.246
acetyl,COCNC(=O)OCC(C)=O,COCNC([O])=O + [CH2]C(C)=O,3.614

substituent,molecule,product,bond dissociation enthalpy (eV)
methyl,Cc1cccc2ccc(O)cc12,Cc1cccc2c[c]c(O)cc12 + [H],4.926
hydroxymethyl,OCc1cccc2ccc(O)cc12,OCc1cccc2c[c]c(O)cc12 + [H],4.978
methoxycarbonyl,COC(=O)c1cccc2ccc(O)cc12,COC(=O)c1cccc2c[c]c(O)cc12 + [H],4.975
benzyl,Oc1ccc2cccc(Cc3ccccc3)c2c1,Oc1[c]cc2cccc(Cc3ccccc3)c2c1 + [H],4.942
formyl,O=Cc1cccc2ccc(O)cc12,O=Cc1cccc2c[c]c(O)cc12 + [H],4.976
carbamoyl,NC(=O)c1cccc2ccc(O)cc12,NC(=O)c1cccc2c[c]c(O)cc12 + [H],4.972
ethyl,CCc1cccc2ccc(O)cc12,CCc1cccc2c[c]c(O)cc12 + [H],4.926
isopropyl,CC(C)c1cccc2ccc(O)cc12,CC(C)c1cccc2c[c]c(O)cc12 + [H],4.926
methylthio,CSc1cccc2ccc(O)cc12,CSc1cccc2c[c]c(O)cc12 + [H],4.945
amino,Nc1cccc2ccc(O)cc12,Nc1cccc2c[c]c(O)cc12 + [H],4.918
trifluoromethyl,Oc1ccc2cccc(C(F)(F)F)c2c1,Oc1[c]cc2cccc(C(F)(F)F)c2c1 + [H],4.960
carboxy,O=C(O)c1cccc2ccc(O)cc12,O=C(O)c1cccc2c[c]c(O)cc12 + [H],4.980
tert-butyl,CC(C)(C)c1cccc2ccc(O)cc12,CC(C)(C)c1cccc2c[c]c(O)cc12 + [H],4.925
aminomethyl,NCc1cccc2ccc(O)cc12,NCc1cccc2c[c]c(O)cc12 + [H],4.940
phenyl,Oc1ccc2cccc(-c3ccccc3)c2c1,Oc1[c]cc2cccc(-c3ccccc3)c2c1 + [H],4.964
dimethylamino,CN(C)c1cccc2ccc(O)cc12,CN(C)c1cccc2c[c]c(O)cc12 + [H],4.932
nitro,O=[N+]([O-])c1cccc2ccc(O)cc12,O=[N+]([O-])c1cccc2c[c]c(O)cc12 + [H],4.977
cyano,N#Cc1cccc2ccc(O)cc12,N#Cc1cccc2c[c]c(O)cc12 + [H],4.968
methoxy,COc1cccc2ccc(O)cc12,COc1cccc2c[c]c(O)cc12 + [H],4.938
acetoxy,CC(=O)Oc1cccc2ccc(O)cc12,CC(=O)Oc1cccc2c[c]c(O)cc12 + [H],4.930

**Deprotonation enthalpy**

substituent,molecule,product,deprotonation enthalpy (eV)
nitro,CC(C)(C)CCCCC[N+](=O)[O-],CC(C)(C)CCCC[CH-][N+](=O)[O-],15.331
carbamoyl,CC(C)(C)CCCCCC(N)=O,CC(C)(C)CCCC[CH-]C(N)=O,16.022
carboxy,CC(C)(C)CCCCCC(=O)O,CC(C)(C)CCCC[CH-]C(=O)O,15.973
acetyl,CC(=O)CCCCCC(C)(C)C,CC(=O)[CH-]CCCCC(C)(C)C,15.657
methylsulfonyl,CC(C)(C)CCCCCS(C)(=O)=O,CC(C)(C)CCCC[CH-]S(C)(=O)=O,15.879
formyl,CC(C)(C)CCCCCC=O,CC(C)(C)CCCC[CH-]C=O,15.670
cyano,CC(C)(C)CCCCCC#N,CC(C)(C)CCCC[CH-]C#N,16.170
methoxycarbonyl,COC(=O)CCCCCC(C)(C)C,COC(=O)[CH-]CCCCC(C)(C)C,16.095